Geometry of N#Cc1ccc([C@@](N)(O)Cc2ccccc2)cc1, C15H14N2O, calculated (isolated molecules, Å, at the energy minimum):

32
C15H14N2O
H -1.98 -0.77 0.35
H -1.29 -1.48 -4.75
C -0.70 -0.53 -2.92
H -3.67 -0.84 -4.53
C -1.62 -0.91 -3.89
H -2.77 1.19 -0.86
C -2.96 -0.55 -3.77
C 2.75 0.93 3.33
H -4.40 0.51 -2.58
O -1.33 -0.59 1.04
N 4.44 1.81 5.08
N 0.39 -1.74 -0.16
H 4.26 0.11 2.05
H 0.34 -0.81 -3.02
H 1.03 1.63 4.42
H 2.63 -0.74 0.39
C 2.29 -0.21 1.26
C 1.38 1.12 3.53
C -2.45 0.58 -1.70
C 3.69 1.42 4.30
H -0.23 -2.04 -0.90
C -3.37 0.21 -2.68
H -0.41 1.51 -0.26
C 0.92 -0.02 1.46
C -0.12 0.57 -0.73
C -0.06 -0.49 0.40
C 0.47 0.65 2.59
H 0.38 -2.45 0.56
C 3.20 0.26 2.20
H -0.59 0.79 2.75
H 0.88 0.68 -1.14
C -1.10 0.21 -1.81

Rotational constants (GHz): 1.526, 0.173, 0.166